Geometry, computed (isolated molecules, Å, at the energy minimum)

16
C6H6N2O2
H 1.320 0.396 -2.887
N 0.699 1.822 -1.135
C 0.581 0.545 -1.181
H -1.466 -2.248 2.784
C -0.974 -0.256 2.131
C -0.124 -1.569 -0.089
C -0.438 0.489 1.096
C -0.000 -0.181 -0.046
C -1.053 -1.639 1.989
H -1.325 0.218 3.035
H -0.353 1.564 1.156
N -0.640 -2.296 0.905
H 0.208 -2.113 -0.962
O 0.962 -0.208 -2.222
O 1.284 2.263 -2.346
H 1.319 3.213 -2.228
SMILES: O/N=C(\O)c1cccnc1

20
C7H5F3N2O3
C -1.379 0.368 0.931
C -0.686 1.069 -1.262
C 0.548 -0.785 -0.117
F 1.041 -1.459 3.085
F 2.264 -2.703 1.851
C -1.724 1.995 -1.210
H -3.333 2.757 -0.029
H -1.259 -0.274 1.793
H 2.827 -1.897 -1.681
C 1.566 -1.584 1.874
O 2.282 -1.938 -0.892
O 0.544 -1.627 0.970
O 0.080 1.035 -2.356
N -2.368 1.251 0.987
H 0.759 0.347 -2.233
H -1.887 2.657 -2.047
N 1.370 -0.916 -1.088
C -2.522 2.044 -0.083
F 2.380 -0.561 1.662
C -0.505 0.221 -0.154
SMILES: O/N=C(\OC(F)(F)F)c1cnccc1O

19
C8H6F3NO
C -1.987 -0.909 1.349
H 0.817 -1.167 -3.861
H -0.983 -1.971 -0.228
C -0.215 1.164 0.796
H -1.219 2.233 2.354
C -1.168 1.310 1.795
H 0.464 1.976 0.581
O 1.323 -0.825 -3.121
C 0.811 -0.184 -1.051
C -1.041 -1.056 0.343
F 2.614 1.197 -1.714
N 0.356 -0.682 -2.140
C -0.149 -0.021 0.061
F 2.533 0.616 0.353
F 3.080 -0.829 -1.131
C -2.053 0.274 2.077
H -2.669 -1.718 1.567
H -2.788 0.389 2.860
C 2.275 0.204 -0.890
SMILES: O/N=C(/c1ccccc1)C(F)(F)F

14
C4H3F2N3OS
C -0.759 0.876 -1.523
F 0.428 1.269 -2.063
H -0.535 -2.274 0.594
H 1.114 1.969 0.351
N 0.564 -1.132 1.423
N 1.391 -0.876 2.375
O -1.153 -2.429 -0.153
S 1.977 0.682 2.249
C -0.552 -0.269 -0.582
C 0.360 -0.099 0.548
H -1.445 0.608 -2.320
C 1.089 1.025 0.867
N -1.237 -1.310 -0.910
F -1.243 1.960 -0.856
SMILES: O/N=C(\c1csnn1)C(F)F